Reaction enthalpies from bond strengths (computed, isolated molecules, 298.15 K, bond dissociation enthalpies in kJ/mol, machine-learned potential, ±3 kJ/mol)

C#Cc1ncc(N(C)CC#N)nc1C + chloromethane (CCl) -> methane (C) + C#Cc1ncc(N(C)CC#N)nc1CCl; broken H-C in C#Cc1ncc(N(C)CC#N)nc1C 378, C-Cl in chloromethane (CCl) 350; formed H-C in methane (C) 438, C-Cl in C#Cc1ncc(N(C)CC#N)nc1CCl 295; ΔH 728 - 733 = -5 kJ/mol

C#Cc1nccc(NCN2CCCC2)n1 + hydrogen chloride (Cl) -> C#Cc1ncc(Cl)c(NCN2CCCC2)n1 + hydrogen ([H][H]); broken C-H in C#Cc1nccc(NCN2CCCC2)n1 480, Cl-H in hydrogen chloride (Cl) 431; formed C-Cl in C#Cc1ncc(Cl)c(NCN2CCCC2)n1 413, H-H in hydrogen ([H][H]) 435; ΔH 911 - 848 = 63 kJ/mol